Bond strengths (calculated, isolated molecules, 298.15 K, some bonds left out, machine-learned potential, ±0.02 eV):

OCC=NCc1ccccc1

bond	radicals formed	bond dissociation enthalpy (eV)
C-O	hydroxyl radical ([OH]) + [CH2]C=NCc1ccccc1	3.687
C-C	[CH2]O + [CH]=NCc1ccccc1	3.874
C-N	[N]=CCO + benzyl radical ([CH2]c1ccccc1)	2.846
C-C	[CH2]N=CCO + phenyl radical ([c]1ccccc1)	3.953
O-H	[O]CC=NCc1ccccc1 + hydrogen atom ([H])	4.708
C-H	O[CH]C=NCc1ccccc1 + hydrogen atom ([H])	3.432
C-H	OC[C]=NCc1ccccc1 + hydrogen atom ([H])	4.299
C-H	OCC=N[CH]c1ccccc1 + hydrogen atom ([H])	3.383
C-H	OCC=NCc1[c]cccc1 + hydrogen atom ([H])	4.883
C-H	OCC=NCc1c[c]ccc1 + hydrogen atom ([H])	4.884
C-H	OCC=NCc1cc[c]cc1 + hydrogen atom ([H])	4.896

COC(=O)C1CCCCC1CO

bond	radicals formed	bond dissociation enthalpy (eV)
C-O	methyl radical ([CH3]) + [O]C(=O)C1CCCCC1CO	3.818
C-O	methoxy radical (C[O]) + O=[C]C1CCCCC1CO	4.380
C-C	CO[C]=O + OCC1[CH]CCCC1	4.080
C-C	COC(=O)C1[CH]CCCC1 + [CH2]O	3.799
C-O	[CH2]C1CCCCC1C(=O)OC + hydroxyl radical ([OH])	4.133
C-H	COC(=O)[C]1CCCCC1CO + hydrogen atom ([H])	3.975
C-H	COC(=O)C1[CH]CCCC1CO + hydrogen atom ([H])	4.330
C-H	COC(=O)C1C[CH]CCC1CO + hydrogen atom ([H])	4.303
C-H	COC(=O)C1CC[CH]CC1CO + hydrogen atom ([H])	4.297
C-H	COC(=O)C1CCC[CH]C1CO + hydrogen atom ([H])	4.287
C-H	COC(=O)C1CCCC[C]1CO + hydrogen atom ([H])	4.277
C-H	COC(=O)C1CCCCC1[CH]O + hydrogen atom ([H])	4.066
O-H	COC(=O)C1CCCCC1C[O] + hydrogen atom ([H])	4.591

CC(=O)Oc1cscc1C(C)C

bond	radicals formed	bond dissociation enthalpy (eV)
C-C	methyl radical ([CH3]) + CC(C)c1cscc1O[C]=O	4.097
C-O	acetyl radical (C[C]=O) + CC(C)c1cscc1[O]	3.073
C-O	CC([O])=O + CC(C)c1[c]csc1	4.382
C-C	CC(=O)Oc1[c]csc1 + isopropyl radical (C[CH]C)	4.580
C-C	C[CH]c1cscc1OC(C)=O + methyl radical ([CH3])	3.379
C-H	[CH2]C(=O)Oc1cscc1C(C)C + hydrogen atom ([H])	4.298
C-H	CC(=O)Oc1[c]scc1C(C)C + hydrogen atom ([H])	5.103
C-H	CC(=O)Oc1cs[c]c1C(C)C + hydrogen atom ([H])	5.094
C-H	C[C](C)c1cscc1OC(C)=O + hydrogen atom ([H])	3.878
C-H	[CH2]C(C)c1cscc1OC(C)=O + hydrogen atom ([H])	4.457

CC1OC1CC#N

bond	radicals formed	bond dissociation enthalpy (eV)
C-C	methyl radical ([CH3]) + N#CCC1[CH]O1	4.238
C-C	CC1[CH]O1 + [CH2]C#N	3.835
C-C	[CH2]C1OC1C + [C]#N	5.090
C-H	[CH2]C1OC1CC#N + hydrogen atom ([H])	4.337
C-H	C[C]1OC1CC#N + hydrogen atom ([H])	4.456
C-H	CC1O[C]1CC#N + hydrogen atom ([H])	4.501
C-H	CC1OC1[CH]C#N + hydrogen atom ([H])	3.965

CNc1c(Br)c(C(Nc2nc[nH]n2)OC)c2nn[nH]c2c1F

bond	radicals formed	bond dissociation enthalpy (eV)
C-N	methyl radical ([CH3]) + COC(Nc1nc[nH]n1)c1c(Br)c([NH])c(F)c2[nH]nnc12	3.085
C-N	C[NH] + COC(Nc1nc[nH]n1)c1c(Br)[c]c(F)c2[nH]nnc12	4.422
C-Br	CNc1[c]c(C(Nc2nc[nH]n2)OC)c2nn[nH]c2c1F + bromine atom ([Br])	3.448
C-C	CNc1c(Br)[c]c2nn[nH]c2c1F + CO[CH]Nc1nc[nH]n1	4.432
C-N	CNc1c(Br)c([CH]OC)c2nn[nH]c2c1F + [NH]c1nc[nH]n1	2.992
C-N	CNc1c(Br)c(C([NH])OC)c2nn[nH]c2c1F + [c]1nc[nH]n1	4.895
C-O	CNc1c(Br)c([CH]Nc2nc[nH]n2)c2nn[nH]c2c1F + methoxy radical (C[O])	2.786
C-O	CNc1c(Br)c(C([O])Nc2nc[nH]n2)c2nn[nH]c2c1F + methyl radical ([CH3])	3.724
C-F	CNc1[c]c2[nH]nnc2c(C(Nc2nc[nH]n2)OC)c1Br + fluorine atom ([F])	5.234
C-H	[CH2]Nc1c(Br)c(C(Nc2nc[nH]n2)OC)c2nn[nH]c2c1F + hydrogen atom ([H])	4.019
N-H	C[N]c1c(Br)c(C(Nc2nc[nH]n2)OC)c2nn[nH]c2c1F + hydrogen atom ([H])	3.955
C-H	CNc1c(Br)c([C](Nc2nc[nH]n2)OC)c2nn[nH]c2c1F + hydrogen atom ([H])	3.681
N-H	CNc1c(Br)c(C([N]c2nc[nH]n2)OC)c2nn[nH]c2c1F + hydrogen atom ([H])	4.212
C-H	CNc1c(Br)c(C(Nc2n[c][nH]n2)OC)c2nn[nH]c2c1F + hydrogen atom ([H])	5.115
N-H	CNc1c(Br)c(C(NC2=N[N]C=N2)OC)c2nn[nH]c2c1F + hydrogen atom ([H])	3.913
C-H	[CH2]OC(Nc1nc[nH]n1)c1c(Br)c(NC)c(F)c2[nH]nnc12 + hydrogen atom ([H])	4.207
N-H	CNc1c(F)c2c(c(C(Nc3nc[nH]n3)OC)c1Br)N=N[N]2 + hydrogen atom ([H])	4.076

NC1CC(Cc2ccccc2)CCC1CO

bond	radicals formed	bond dissociation enthalpy (eV)
C-N	amino radical ([NH2]) + OCC1[CH]CC(Cc2ccccc2)CC1	3.763
C-C	NC1C[CH]CCC1CO + benzyl radical ([CH2]c1ccccc1)	3.236
C-C	[CH2]C1CCC(CO)C(N)C1 + phenyl radical ([c]1ccccc1)	4.489
C-C	NC1[CH]CCC(Cc2ccccc2)C1 + [CH2]O	3.757
C-O	[CH2]C1CCC(Cc2ccccc2)CC1N + hydroxyl radical ([OH])	4.108
N-H	[NH]C1CC(Cc2ccccc2)CCC1CO + hydrogen atom ([H])	4.363
C-H	N[C]1CC(Cc2ccccc2)CCC1CO + hydrogen atom ([H])	4.012
C-H	NC1[CH]C(Cc2ccccc2)CCC1CO + hydrogen atom ([H])	4.413
C-H	NC1C[C](Cc2ccccc2)CCC1CO + hydrogen atom ([H])	4.222
C-H	NC1CC([CH]c2ccccc2)CCC1CO + hydrogen atom ([H])	3.718
C-H	NC1CC(Cc2[c]cccc2)CCC1CO + hydrogen atom ([H])	4.955
C-H	NC1CC(Cc2c[c]ccc2)CCC1CO + hydrogen atom ([H])	4.817
C-H	NC1CC(Cc2cc[c]cc2)CCC1CO + hydrogen atom ([H])	4.766
C-H	NC1CC(Cc2ccccc2)[CH]CC1CO + hydrogen atom ([H])	4.372
C-H	NC1CC(Cc2ccccc2)C[CH]C1CO + hydrogen atom ([H])	4.299
C-H	NC1CC(Cc2ccccc2)CC[C]1CO + hydrogen atom ([H])	4.300
C-H	NC1CC(Cc2ccccc2)CCC1[CH]O + hydrogen atom ([H])	4.137
O-H	NC1CC(Cc2ccccc2)CCC1C[O] + hydrogen atom ([H])	4.522

OB(O)CCC(Br)C(F)(F)F

bond	radicals formed	bond dissociation enthalpy (eV)
B-O	hydroxyl radical ([OH]) + O[B]CCC(Br)C(F)(F)F	6.470
C-B	O[B]O + [CH2]CC(Br)C(F)(F)F	4.520
C-C	[CH2]B(O)O + [CH2]C(Br)C(F)(F)F	3.673
C-C	[CH2]CB(O)O + FC(F)(F)[CH]Br	3.915
C-Br	OB(O)CC[CH]C(F)(F)F + bromine atom ([Br])	3.000
C-C	OB(O)CC[CH]Br + F[C](F)F	4.154
C-F	OB(O)CCC(Br)[C](F)F + fluorine atom ([F])	5.385
O-H	[O]B(O)CCC(Br)C(F)(F)F + hydrogen atom ([H])	4.987
C-H	OB(O)[CH]CC(Br)C(F)(F)F + hydrogen atom ([H])	4.145
C-H	OB(O)C[CH]C(Br)C(F)(F)F + hydrogen atom ([H])	4.196
C-H	OB(O)CC[C](Br)C(F)(F)F + hydrogen atom ([H])	4.289